Calculated electron affinities of radicals (isolated molecules, 298.15 K, ±0.6 kcal/mol)

radical: anion, electron affinity (kcal/mol)
CC(=O)C=C=CCc1ccc([NH])cc1: CC(=O)C=C=CCc1ccc([NH-])cc1, 44.2
[CH2]C(=O)C=C=CCc1ccc(N)cc1: [CH2-]C(=O)C=C=CCc1ccc(N)cc1, 45.8
CC(F)[S]: CC(F)[S-], 55.8
[C]#CC=CC=Cc1ccco1: [C-]#CC=CC=Cc1ccco1, 70.9